## Isomers, calculated (gas phase, 298.15 K)

### C8H10BrN (±1.9 kJ/mol)

isomer	enthalpy above the lowest of these (kJ/mol)
CN(C)c1ccccc1Br	57
C=C[C@H](C#CC)N/C=C\Br	293
NC[C@H](Br)c1ccccc1	0

### C9H14O3 (±0.9 kJ/mol)

isomer	enthalpy above the lowest of these (kJ/mol)
CC(=O)OC/C(O)=C/C1CCC1	0
CC(=O)OC/C(O)=C\C1CCC1	9

### C15H15BrN4OS (±1.3 kJ/mol)

isomer	enthalpy above the lowest of these (kJ/mol)
CC1(C)C[C@H]2[C@@H](C#N)S[C@@]21C#Cc1cnc(NO)c(N)c1Br	180
CC1(C)C[C@H]2[C@H](C#N)S[C@@]21C#Cc1cnc(NO)c(N)c1Br	172
CC1(C)C[C@H]2[C@@H](C#N)S[C@]21C#Cc1cnc(NO)c(N)c1Br	0
CC1(C)C[C@H]2[C@H](C#N)S[C@]21C#Cc1cnc(NO)c(N)c1Br	3

### C10H11NO4S (±1.1 kJ/mol)

isomer	enthalpy above the lowest of these (kJ/mol)
C[S@](=O)CO/C=C/c1ccc([N+](=O)[O-])cc1	1
C[S@](=O)CO/C=C\c1ccc([N+](=O)[O-])cc1	0

### C10H11NO3 (±1 kJ/mol)

isomer	enthalpy above the lowest of these (kJ/mol)
O=C(O)C/C=C(/O)Cc1ccncc1	16
O=C(O)C/C=C(\O)Cc1ccncc1	0

### C10H15NO2 (±2 kJ/mol)

isomer	enthalpy above the lowest of these (kJ/mol)
N[C@H](CCO)COc1ccccc1	40
CC(C)(C)c1cc(C=O)c(CN)o1	44
Cc1nc(CCO)ccc1CCO	0
CC(=O)N1CC[C@H](C2CC2)CC1=O	1
c1cc(CN[C@H]2CCCOC2)co1	129
CC(=O)[C@H]1CCN(C2CC2)C(=O)C1	48
Cc1ccc(COCOCN)cc1	53
CC(=O)C/C=C(\NC(C)=O)C1CC1	70

### C15H14FN (±1.1 kJ/mol)

isomer	enthalpy above the lowest of these (kJ/mol)
C/C(=C/c1ccc(N)cc1)c1ccc(F)cc1	0
C/C(=C\c1ccc(N)cc1)c1ccc(F)cc1	1

### C17H25F3NOPS (±4 kJ/mol)

isomer	enthalpy above the lowest of these (kJ/mol)
CSc1ccccc1O[C@H]1CCC[C@H]([P@](C)[C@@H](F)NCC(F)F)C1	0
C#C[C@]12CC[C@](NC=C)(C(F)(F)F)S[C@H](P(C)C)C[C@@H]1CCCO2	196